## Conformers, calculated (gas phase, atoms numbered as in the SMILES, hydrogens last, from a machine-learned potential, ±0.004 eV)

### CS[C@@H]1N[C@H](CN)[C@H](C)CS1

| conformer | shape | relative energy (eV) |
| --- | --- | --- |
| 1 | C1-S2-C3-N4 -68°; N4-C5-C6-N7 67°; C5-C6-N7-H20 -174°; S2 on C3 equatorial; C6 on C5 equatorial; C9 on C8 axial | 0.000 |
| 2 | C1-S2-C3-N4 -67°; N4-C5-C6-N7 180°; C5-C6-N7-H20 173°; S2 on C3 equatorial; C6 on C5 equatorial; C9 on C8 axial | 0.037 |
| 3 | C1-S2-C3-N4 57°; N4-C5-C6-N7 67°; C5-C6-N7-H20 -173°; S2 on C3 equatorial; C6 on C5 equatorial; C9 on C8 axial | 0.046 |
| 4 | C1-S2-C3-N4 -162°; N4-C5-C6-N7 63°; C5-C6-N7-H20 -164°; S2 on C3 equatorial; C6 on C5 equatorial; C9 on C8 axial | 0.062 |
| 5 | C1-S2-C3-N4 59°; N4-C5-C6-N7 180°; C5-C6-N7-H20 -165°; S2 on C3 equatorial; C6 on C5 equatorial; C9 on C8 axial | 0.084 |

### C[Si](C)(C)C(=C=O)CCc1ccccc1

| conformer | shape | relative energy (eV) |
| --- | --- | --- |
| 1 | C1-Si2-C5-C6 0°; Si2-C5-C8-C9 121°; C5-C8-C9-C10 -62°; C8-C9-C10-C11 96° | 0.000 |
| 2 | C1-Si2-C5-C6 117°; Si2-C5-C8-C9 -96°; C5-C8-C9-C10 -63°; C8-C9-C10-C11 -75° | 0.016 |
| 3 | C1-Si2-C5-C6 -92°; Si2-C5-C8-C9 -102°; C5-C8-C9-C10 63°; C8-C9-C10-C11 64° | 0.027 |
| 4 | C1-Si2-C5-C6 7°; Si2-C5-C8-C9 96°; C5-C8-C9-C10 -175°; C8-C9-C10-C11 94° | 0.047 |

### CSC[C@@H](O)CS(C)(=O)=O

| conformer | shape | relative energy (eV) |
| --- | --- | --- |
| 1 | C1-S2-C3-C4 70°; S2-C3-C4-O5 55°; C3-C4-O5-H17 -44°; C3-C4-C6-S7 166°; C4-C6-S7-C8 72° | 0.000 |
| 2 | C1-S2-C3-C4 73°; S2-C3-C4-O5 56°; C3-C4-O5-H17 -47°; C3-C4-C6-S7 168°; C4-C6-S7-C8 75° | 0.000 |
| 3 | C1-S2-C3-C4 81°; S2-C3-C4-O5 -68°; C3-C4-O5-H17 175°; C3-C4-C6-S7 171°; C4-C6-S7-C8 -75°; hydrogen bond O5-H···O10 1.96 Å | 0.049 |
| 4 | C1-S2-C3-C4 179°; S2-C3-C4-O5 171°; C3-C4-O5-H17 176°; C3-C4-C6-S7 171°; C4-C6-S7-C8 -76°; hydrogen bond O5-H···O10 1.99 Å | 0.060 |
| 5 | C1-S2-C3-C4 -73°; S2-C3-C4-O5 176°; C3-C4-O5-H17 72°; C3-C4-C6-S7 -62°; C4-C6-S7-C8 91°; hydrogen bond O5-H···O10 1.99 Å | 0.076 |

### COc1cc([C@@H](C#N)c2nnn[nH]2)c2nnncc2c1

| conformer | shape | relative energy (eV) |
| --- | --- | --- |
| 1 | C1-O2-C3-C4 -180°; C4-C5-C6-C7 -19°; C5-C6-C9-N10 -101°; hydrogen bond N13-H···N15 2.26 Å | 0.000 |
| 2 | C1-O2-C3-C4 180°; C4-C5-C6-C7 120°; C5-C6-C9-N10 105°; hydrogen bond N13-H···N15 2.23 Å | 0.010 |
| 3 | C1-O2-C3-C4 -1°; C4-C5-C6-C7 -20°; C5-C6-C9-N10 -100°; hydrogen bond N13-H···N15 2.28 Å | 0.034 |
| 4 | C1-O2-C3-C4 1°; C4-C5-C6-C7 121°; C5-C6-C9-N10 104°; hydrogen bond N13-H···N15 2.25 Å | 0.084 |

### COC[C@@H](O)/C=C/C1CC1

| conformer | shape | relative energy (eV) |
| --- | --- | --- |
| 1 | C1-O2-C3-C4 -174°; O2-C3-C4-O5 59°; C3-C4-O5-H17 -46°; C3-C4-C6-C7 -116°; C6-C7-C8-C9 144°; hydrogen bond O5-H···O2 2.24 Å | 0.000 |
| 2 | C1-O2-C3-C4 -175°; O2-C3-C4-O5 58°; C3-C4-O5-H17 -47°; C3-C4-C6-C7 -117°; C6-C7-C8-C9 -92°; hydrogen bond O5-H···O2 2.24 Å | 0.054 |
| 3 | C1-O2-C3-C4 -174°; O2-C3-C4-O5 59°; C3-C4-O5-H17 -48°; C3-C4-C6-C7 -117°; C6-C7-C8-C9 20°; hydrogen bond O5-H···O2 2.25 Å | 0.055 |
| 4 | C1-O2-C3-C4 175°; O2-C3-C4-O5 -58°; C3-C4-O5-H17 48°; C3-C4-C6-C7 -130°; C6-C7-C8-C9 22°; hydrogen bond O5-H···O2 2.25 Å | 0.108 |
| 5 | C1-O2-C3-C4 174°; O2-C3-C4-O5 -58°; C3-C4-O5-H17 55°; C3-C4-C6-C7 1°; C6-C7-C8-C9 -38° | 0.161 |

### COC[C@@H](O)/C=C\C1CC1

| conformer | shape | relative energy (eV) |
| --- | --- | --- |
| 1 | C1-O2-C3-C4 80°; O2-C3-C4-O5 53°; C3-C4-O5-H17 -38°; C3-C4-C6-C7 90°; C6-C7-C8-C9 148°; hydrogen bond O5-H···O2 2.22 Å | 0.000 |
| 2 | C1-O2-C3-C4 -175°; O2-C3-C4-O5 57°; C3-C4-O5-H17 -46°; C3-C4-C6-C7 95°; C6-C7-C8-C9 133°; hydrogen bond O5-H···O2 2.23 Å | 0.035 |
| 3 | C1-O2-C3-C4 175°; O2-C3-C4-O5 -59°; C3-C4-O5-H17 50°; C3-C4-C6-C7 136°; C6-C7-C8-C9 116° | 0.064 |
| 4 | C1-O2-C3-C4 179°; O2-C3-C4-O5 173°; C3-C4-O5-H17 171°; C3-C4-C6-C7 121°; C6-C7-C8-C9 -48° | 0.101 |